Calculated geometry (gas phase, Å, at the energy minimum):

44
C15H24N4S
C 0.020 2.539 -0.267
C 2.138 2.675 1.793
H 2.935 2.062 1.360
H -0.705 3.160 0.276
H 1.116 -4.127 1.395
C -0.632 2.173 -1.607
N -3.271 -5.219 -0.028
H 1.045 -0.898 -0.940
N -2.610 -4.659 -1.025
C -0.003 1.035 -2.420
C 1.278 3.386 -0.464
H 2.501 3.028 2.759
H -1.722 0.793 0.271
C 1.855 3.854 0.868
H -1.138 0.310 1.840
H -1.604 -0.376 -2.031
H 1.160 0.791 0.143
C -0.849 0.395 0.789
N -2.757 -5.273 1.193
H -1.563 -1.531 0.161
H 1.135 4.522 1.350
H 1.121 0.946 2.598
H -1.690 1.942 -1.460
H -0.915 -3.687 -1.666
C -1.399 -4.136 -0.808
H 2.764 4.434 0.703
H 1.087 1.040 -2.319
H 2.030 2.796 -0.999
N 0.065 -1.132 -1.043
C -0.600 -1.020 0.241
C 0.895 1.814 1.974
H -0.199 1.237 -3.475
S 0.388 -1.901 1.485
C 0.539 -3.527 0.692
H -1.209 -4.814 2.451
C -1.556 -4.745 1.427
H 0.120 2.387 2.494
H 1.046 4.247 -1.095
H 1.097 -3.428 -0.235
H -0.618 3.078 -2.219
H -0.326 -0.974 -3.065
C 0.345 1.340 0.630
C -0.795 -4.146 0.436
C -0.519 -0.390 -2.162
SMILES: c1nnncc1CS[C@H]1C[C@@H]2CCCC[C@H]2CCCN1

44
C15H24N4O
H -2.901 0.744 -0.955
C 0.685 2.260 1.555
H -1.674 2.205 0.725
H 0.213 3.073 3.468
C 0.226 1.178 0.565
C 2.115 -0.318 1.476
H -0.836 -2.252 -1.522
C -1.566 -1.175 -3.861
H 1.085 1.613 4.959
N 1.295 -0.137 3.884
H 1.276 -1.011 -0.985
C -2.439 -1.520 -4.889
H -0.676 1.614 3.126
H -1.753 0.505 1.092
N 0.112 -2.234 -5.168
C 0.312 2.077 3.031
C -0.836 -1.365 -0.887
H 0.810 -2.236 0.171
H 0.686 1.444 -0.396
N -0.761 -2.518 -6.107
N -2.038 -2.170 -5.972
C -1.837 0.983 -1.006
H 3.202 -0.688 3.293
C -0.256 -1.582 -4.058
C 0.680 -0.249 0.930
H 2.320 1.656 3.723
H 2.608 0.649 1.391
H -3.488 -1.262 -4.835
H 1.939 -1.856 2.972
H -1.746 1.890 -1.605
C -1.154 -0.151 -1.749
H -1.629 -1.512 -0.149
H 0.350 -0.484 3.809
C 2.175 -0.791 2.933
O -2.061 -0.498 -2.818
C -1.306 1.228 0.406
H 2.714 -1.008 0.877
H 0.242 3.196 1.206
H 0.536 -1.410 -3.345
H -0.230 0.215 -2.207
H 0.006 -0.581 1.728
H 1.764 2.411 1.485
C 1.301 1.317 3.930
C 0.532 -1.253 -0.217
SMILES: c1nnncc1O[C@H]1CC[C@H]2CCCNCC[C@@H]2CC1

44
C15H24N4O
H -0.275 -1.287 -1.869
H -1.978 1.056 -1.291
H 0.486 1.670 1.680
C 2.462 -2.470 4.072
C 0.670 1.255 -2.270
H 0.489 2.153 -4.183
O 0.911 -1.491 2.621
H -1.894 2.149 -4.247
H -1.844 1.037 1.147
H -2.118 -1.789 -3.457
C 1.170 0.469 0.035
H 1.274 -0.599 -0.180
C -1.008 -0.947 1.384
H -0.083 2.112 -0.471
H 0.881 0.268 -2.688
N -1.455 1.549 -3.565
C -1.789 0.100 0.585
H 1.644 1.744 -2.181
C 0.099 -0.357 2.235
C 0.951 0.693 1.532
H -1.776 -1.714 -1.104
H -0.253 3.089 -2.886
C -1.266 0.371 -0.833
H 2.425 -3.389 3.502
C -2.051 -0.799 -2.997
H -2.819 -0.246 0.482
H -0.332 0.067 3.146
C 1.849 -0.259 4.512
H -0.488 -0.167 -4.352
N 3.352 -1.358 5.878
H -0.558 -1.676 0.710
H 1.337 0.678 4.348
N 2.664 -0.282 5.575
H 2.127 0.919 -0.233
C 0.093 1.100 -0.860
H -2.120 0.108 -4.922
C -1.288 -0.922 -1.678
C -1.485 0.164 -4.036
N 3.259 -2.455 5.130
H -1.674 -1.506 2.041
H 1.915 0.739 2.040
C -0.126 2.076 -3.274
H -3.074 -0.483 -2.775
C 1.698 -1.368 3.695
SMILES: c1nnncc1O[C@@H]1CC[C@@H]2CCCNCC[C@@H]2CC1

27
C7H14N6
C 0.094 -2.367 1.091
H -0.158 -3.417 1.237
H 0.957 2.885 0.212
N -0.735 3.570 1.330
H 1.285 -0.670 -1.437
N -1.066 0.213 -1.413
H -0.514 0.236 0.639
C 1.582 -2.204 0.801
N -1.006 2.469 -0.510
H 2.959 -0.628 0.230
N -2.058 3.402 1.067
C -0.741 -1.775 -0.041
H 1.855 -2.814 -0.065
C -0.822 1.603 -1.676
H 0.205 1.745 -1.995
C -0.327 -0.332 -0.286
N 1.092 -0.177 -0.570
H -2.056 0.050 -1.286
H 1.742 -0.140 1.398
C -0.106 2.976 0.342
H -0.585 -2.338 -0.965
H -0.149 -1.850 2.024
H -1.505 1.947 -2.447
N -2.230 2.739 -0.028
H -1.805 -1.823 0.200
H 2.180 -2.555 1.644
C 1.911 -0.744 0.502
SMILES: c1nnnn1CN[C@H]1CCCCN1